## Proton affinities (calculated, isolated molecules, 298.15 K, machine-learned potential, ±2 kJ/mol)

### CN=Cc1ccc(Cl)cc1

| ion formed | atom | proton affinity (kJ/mol) |
| --- | --- | --- |
| C[NH+]=Cc1ccc(Cl)cc1 | N | 941.7 |

### CN=Cc1ccc(F)cc1

| ion formed | atom | proton affinity (kJ/mol) |
| --- | --- | --- |
| C[NH+]=Cc1ccc(F)cc1 | N | 943.1 |

### CN=Cc1ccc(N)cc1

| ion formed | atom | proton affinity (kJ/mol) |
| --- | --- | --- |
| C[NH+]=Cc1ccc(N)cc1 | N | 995.0 |
| CN=Cc1ccc([NH3+])cc1 | N | 878.6 |

### CN=Cc1ccccc1

| ion formed | atom | proton affinity (kJ/mol) |
| --- | --- | --- |
| C[NH+]=Cc1ccccc1 | N | 952.0 |

### CN=Cc1ccncc1

| ion formed | atom | proton affinity (kJ/mol) |
| --- | --- | --- |
| CN=Cc1cc[nH+]cc1 | N | 943.9 |
| C[NH+]=Cc1ccncc1 | N | 916.2 |

### COC(=O)C=NCB(O)O

| ion formed | atom | proton affinity (kJ/mol) |
| --- | --- | --- |
| COC(=O)C=[NH+]CB(O)O | N | 924.0 |
| COC(=[OH+])C=NCB(O)O | O | 862.5 |
| COC(=O)C=NCB(O)[OH2+] | O | 742.8 |